A distorted molecule: computed forces (eV/Å, ±0.009) and positions (Å); atoms in the order of the SMILES, hydrogens last

**C=C/C=C(/CC(C)=O)C(=O)c1ccc(F)cc1**

Energy above the relaxed shape: 1.702 eV

30
forces, positions
C 0.156 -0.945 -0.156 0.577 -3.235 -1.954
C -2.356 1.583 1.206 0.252 -1.999 -1.622
C -2.046 -2.771 -1.604 1.223 -0.936 -1.215
C 2.510 3.013 -0.415 0.921 0.275 -0.837
C -2.641 -5.111 0.649 2.100 1.359 -0.743
C 1.147 4.168 3.100 2.144 1.779 0.623
C 0.608 -3.206 -1.374 3.070 3.083 0.857
O 0.250 -0.657 -1.046 1.485 1.407 1.577
C -2.495 -1.464 2.269 -0.391 0.855 -0.716
O 0.334 1.187 -0.922 -0.715 1.925 -1.155
C 0.398 1.187 -1.453 -1.429 0.103 0.146
C 3.113 -0.770 0.272 -2.793 0.412 -0.051
C -4.794 -0.083 0.826 -3.682 -0.228 0.692
C -1.720 -1.815 2.821 -3.280 -1.131 1.619
F 1.215 0.786 -1.212 -4.271 -1.741 2.414
C 0.664 -1.171 0.595 -1.984 -1.413 1.917
C 2.506 -0.292 0.553 -1.057 -0.779 1.124
H 0.585 -0.324 -0.035 1.613 -3.488 -2.016
H 0.199 0.647 -0.079 -0.136 -4.050 -2.123
H 1.819 -0.215 -0.148 -0.867 -1.760 -1.536
H 1.687 -0.172 0.063 2.195 -1.212 -1.478
H 0.994 0.068 -0.501 2.979 0.807 -0.973
H -0.183 2.201 -1.742 1.854 2.116 -1.379
H -0.095 0.731 0.997 3.286 3.058 1.893
H -0.805 0.264 0.217 4.045 2.926 0.326
H -0.315 0.674 0.138 2.572 3.926 0.434
H -0.548 1.879 -1.867 -3.090 1.076 -0.760
H 1.891 -0.422 -0.097 -4.808 -0.008 0.644
H -0.714 0.752 -0.539 -1.637 -2.151 2.672
H -1.361 0.277 -0.516 0.034 -0.959 1.352